Electron affinities of radicals (calculated, isolated molecules, 298.15 K, machine-learned potential, ±0.5 kcal/mol)

radical: anion | electron affinity (kcal/mol)
[CH2]S(=O)(=O)c1ccnc(C#N)c1: [CH2-]S(=O)(=O)c1ccnc(C#N)c1 | 71.6
CC(C)COC=C[CH]C(=O)O: CC(C)COC=C[CH-]C(=O)O | 35.5
CC(C)COC=CCC([O])=O: CC(C)COC=CCC(=O)[O-] | 79.5